Calculated geometry and vibrations (gas phase, Å, at the energy minimum)

O=[N+]([O-])c1ccc([C@@H]2C[C@H]2/C=C\CCO)cc1, C13H15NO3

32
O=[N+]([O-])c1ccc([C@@H]2C[C@H]2/C=C\CCO)cc1
C 1.2863 -0.0073 0.1284
C -2.3095 1.0302 -1.3925
C 0.7508 2.1956 1.4090
O 4.4858 -3.7227 -0.2728
H 1.3318 1.8152 2.2362
H -2.5159 1.3936 -2.4012
H 3.2405 0.8569 -0.0702
H -2.0169 3.1541 1.3576
C 0.6034 1.3148 0.1946
H 4.4043 -1.3406 -0.2313
O -3.0019 -0.7007 0.1809
N 3.2706 -3.7361 -0.1376
H -3.1101 -0.0051 0.8358
H -4.3019 0.2209 -1.1456
H -3.1313 -0.9194 -1.8144
C -0.5657 1.5273 1.1114
C -1.7411 2.3392 0.6967
C -2.4806 2.1415 -0.4020
C -3.2643 -0.1213 -1.0874
C 2.6744 -0.0637 -0.0265
O 2.5889 -4.7486 -0.0756
C 2.5820 -2.4433 -0.0451
H -1.2930 0.6420 -1.3736
H 0.5585 1.8498 -0.7464
H -3.3199 2.8084 -0.5700
H 0.8195 3.2605 1.2418
H -0.7893 0.6857 1.7570
C 0.5602 -1.1980 0.1925
C 3.3341 -1.2796 -0.1153
C 1.2056 -2.4265 0.1078
H 0.6612 -3.3561 0.1547
H -0.5165 -1.1668 0.3032

Frequencies (harmonic, cm-1): 29, 39, 51, 62, 72, 84, 118, 152, 195, 203, 244, 286, 314, 339, 388, 408, 422, 432, 449, 514, 531, 542, 604, 638, 674, 709, 746, 760, 778, 810, 857, 866, 869, 882, 902, 944, 958, 979, 991, 1002, 1012, 1017, 1035, 1066, 1078, 1088, 1110, 1123, 1131, 1133, 1148, 1199, 1201, 1216, 1239, 1248, 1282, 1317, 1334, 1344, 1351, 1386, 1387, 1413, 1427, 1436, 1454, 1486, 1504, 1518, 1540, 1581, 1649, 1651, 1693, 3017, 3049, 3110, 3119, 3134, 3136, 3140, 3146, 3157, 3179, 3188, 3233, 3234, 3234, 3803
Zero-point energy: 163.7 kcal/mol
Entropy at 298.15 K (vibrations below 60 cm^-1 counted as 60): 536.8 J/(mol K)
Rotational constants (GHz): 0.898, 0.230, 0.195

O=[N+]([O-])c1ccc([C@@H]2C[C@H]2/C=C/CCl)cc1, C12H12ClNO2

28
O=[N+]([O-])c1ccc([C@@H]2C[C@H]2/C=C/CCl)cc1
C 2.0671 0.9493 -2.1458
Cl -2.6392 -4.2620 2.5447
H 3.1361 0.9021 -2.2802
H -0.4685 1.7583 2.6026
C -0.8615 -2.2295 2.7275
C -0.0237 -0.1777 1.6168
H 1.1333 1.7158 1.7341
C 0.1440 1.2967 1.8421
H 0.8587 -0.7241 1.3097
H -1.6227 0.9344 0.5778
C -1.8643 -2.9724 3.5319
N 1.8517 1.1954 -4.5812
C 1.4864 0.8622 -0.8904
H -2.6614 -2.3224 3.8798
O 1.1031 1.3179 -5.5398
H 0.0009 -2.7881 2.3825
H -1.4166 -3.4853 4.3779
C -0.9948 -0.9390 2.4148
C -0.1353 1.1622 -3.1359
H -1.7733 1.1182 -1.7635
C 0.0979 0.9236 -0.7329
O 3.0714 1.1469 -4.6517
C 1.2435 1.1002 -3.2512
C -0.5469 0.8221 0.5946
C -0.6983 1.0726 -1.8709
H -0.7416 1.2767 -4.0204
H 2.1283 0.7442 -0.0279
H -1.8743 -0.3984 2.7549

Frequencies (harmonic, cm-1): 21, 32, 49, 62, 68, 116, 140, 165, 194, 238, 285, 303, 344, 398, 418, 443, 447, 490, 532, 532, 634, 647, 704, 718, 764, 778, 829, 845, 856, 864, 869, 894, 924, 964, 968, 984, 984, 994, 1033, 1068, 1097, 1106, 1110, 1128, 1136, 1158, 1204, 1212, 1228, 1249, 1275, 1297, 1326, 1330, 1345, 1379, 1386, 1431, 1458, 1492, 1503, 1541, 1582, 1650, 1653, 1720, 3091, 3130, 3143, 3150, 3162, 3167, 3168, 3186, 3189, 3233, 3234, 3236
Zero-point energy: 136.8 kcal/mol
Entropy at 298.15 K (vibrations below 60 cm^-1 counted as 60): 521.2 J/(mol K)
Rotational constants (GHz): 0.984, 0.148, 0.138

O=[N+]([O-])c1ccc([C@@H]2C[C@@H]2/C=C/S)cc1, C11H11NO2S

26
O=[N+]([O-])c1ccc([C@@H]2C[C@@H]2/C=C/S)cc1
H 2.1012 1.3481 0.6118
C 0.3010 2.1662 1.4299
H -2.5420 0.4144 2.0374
C 1.1288 -1.8216 -1.1274
C -0.7269 -0.4138 1.2105
C -0.9944 1.8733 1.8215
O -2.9777 2.6697 2.6828
C -1.5263 0.5955 1.7238
H 3.3283 -1.5682 -0.8371
H 1.2409 -2.8923 -1.2309
H -0.0640 -0.1486 -1.8950
C 1.4146 -1.2666 0.2590
H 2.4330 -0.0441 -1.2792
H -1.9218 -0.0701 -3.4232
C 0.5852 -0.1560 0.8015
C 0.0642 -1.2246 -1.9522
H 1.6931 -2.0136 0.9912
C 2.3891 -1.0372 -0.8544
S -2.0313 -1.3596 -3.7621
O -1.3430 4.0683 2.4324
C 1.0861 1.1398 0.9192
H 0.6738 3.1734 1.5279
H -0.6174 -3.0229 -2.8074
N -1.8352 2.9522 2.3529
C -0.7335 -1.9478 -2.7425
H -1.1256 -1.4140 1.1097

Frequencies (harmonic, cm-1): 20, 27, 56, 78, 114, 124, 173, 180, 248, 262, 291, 330, 365, 395, 418, 445, 490, 528, 553, 630, 640, 708, 751, 774, 790, 808, 837, 852, 857, 870, 880, 922, 956, 966, 987, 998, 1012, 1035, 1070, 1079, 1121, 1127, 1134, 1183, 1195, 1197, 1247, 1274, 1319, 1320, 1341, 1385, 1392, 1412, 1436, 1495, 1538, 1583, 1649, 1652, 1675, 2704, 3142, 3145, 3152, 3169, 3172, 3191, 3196, 3234, 3235, 3235
Zero-point energy: 124.0 kcal/mol
Entropy at 298.15 K (vibrations below 60 cm^-1 counted as 60): 500.1 J/(mol K)
Rotational constants (GHz): 0.779, 0.270, 0.221

O=[N+]([O-])c1ccc([C@@H]2C[C@H]2/C=C\S)cc1, C11H11NO2S

26
O=[N+]([O-])c1ccc([C@@H]2C[C@H]2/C=C\S)cc1
H -2.2172 -0.0538 -2.9350
C -2.0030 -1.6630 0.0444
O -4.4809 -2.3507 -0.8017
C 2.2782 -0.8028 0.8850
H 3.4764 1.5128 2.1296
C -0.7258 -1.2724 0.4157
C 2.1908 2.8962 1.2654
H -2.6033 -2.3047 0.6696
H 1.8910 -1.7455 1.2424
C -0.5077 -0.0046 -1.6161
H 1.9063 0.5931 -0.7791
H 2.8625 3.7220 1.4567
S 0.7230 3.4140 0.4692
H 3.3363 -0.7934 0.6677
C -2.5119 -1.2116 -1.1639
O -4.2888 -1.2043 -2.6296
H 0.0734 0.6434 -2.2583
C 1.3948 0.0141 -0.0223
C 0.0415 -0.4404 -0.4068
C 1.6737 0.4609 1.4062
N -3.8623 -1.6197 -1.5620
H -0.3268 -1.6236 1.3575
C -1.7843 -0.3854 -2.0046
H 0.1059 2.2273 0.4578
H 0.8332 0.3392 2.0821
C 2.5252 1.6530 1.6305

Frequencies (harmonic, cm-1): 27, 33, 54, 74, 82, 143, 173, 230, 253, 269, 306, 344, 387, 419, 451, 492, 523, 531, 593, 640, 655, 693, 704, 724, 764, 782, 822, 847, 863, 869, 904, 946, 949, 977, 985, 994, 1005, 1033, 1069, 1091, 1106, 1126, 1135, 1146, 1203, 1210, 1235, 1250, 1319, 1339, 1348, 1383, 1386, 1426, 1456, 1502, 1540, 1582, 1646, 1650, 1652, 2711, 3123, 3142, 3160, 3171, 3187, 3187, 3193, 3233, 3234, 3234
Zero-point energy: 124.3 kcal/mol
Entropy at 298.15 K (vibrations below 60 cm^-1 counted as 60): 496.1 J/(mol K)
Rotational constants (GHz): 1.147, 0.248, 0.222

O=[N+]([O-])c1ccc([C@@H]2C[C@@H]2/C=C\[SiH3])cc1, C11H13NO2Si

28
O=[N+]([O-])c1ccc([C@@H]2C[C@@H]2/C=C\[SiH3])cc1
H 0.8533 2.2449 -3.2876
H -3.5432 -0.3782 -0.2776
C 1.0797 -0.8037 -0.9250
C -0.4401 0.1438 2.9848
N 3.3294 1.3629 -2.9512
C -0.7942 0.2978 1.6987
O 4.3954 0.8296 -2.6799
H -1.9624 -0.7641 5.0917
H -1.2096 1.3096 -2.2501
C -1.3841 -0.8223 -0.5538
H 3.2036 -0.7148 -1.3063
H 0.2585 -1.6317 4.9270
C -2.5488 0.0198 -0.1481
H -0.4131 1.1560 1.1512
O 3.2013 2.3268 -3.6921
H -1.6180 -1.8228 -0.8947
H -1.4428 -2.3981 3.4207
C 0.8954 1.3956 -2.6244
H 1.1469 -1.6496 -0.2545
C 2.2313 -0.2909 -1.5007
H 0.2080 0.9139 3.3931
C 2.1158 0.8060 -2.3423
C -1.6737 -0.5912 0.9235
C -0.2474 0.8656 -2.0376
C -0.1707 -0.2336 -1.1838
H -2.0829 -1.4394 1.4516
Si -0.9244 -1.2213 4.1455
H -2.4632 1.0894 -0.2782

Frequencies (harmonic, cm-1): 19, 22, 25, 52, 57, 114, 131, 176, 227, 248, 288, 312, 377, 418, 437, 445, 498, 524, 546, 619, 639, 653, 674, 710, 742, 749, 773, 788, 844, 852, 865, 873, 881, 920, 951, 964, 972, 987, 998, 1004, 1014, 1035, 1067, 1078, 1121, 1129, 1134, 1139, 1191, 1196, 1242, 1276, 1320, 1341, 1346, 1385, 1404, 1429, 1437, 1495, 1538, 1582, 1649, 1652, 1655, 2244, 2252, 2254, 3116, 3138, 3143, 3154, 3190, 3192, 3196, 3234, 3234, 3237
Zero-point energy: 134.1 kcal/mol
Entropy at 298.15 K (vibrations below 60 cm^-1 counted as 60): 514.9 J/(mol K)
Rotational constants (GHz): 1.101, 0.229, 0.204